## Proton affinities (calculated, gas phase, 298.15 K, ±2 kJ/mol)

### C#Cc1ccc(CC)cn1

ion formed: atom; proton affinity (kJ/mol)
C#Cc1ccc(CC)c[nH+]1: N; 947

### COP(=O)(OC)OC1CC(SC)CO1

COP(=[OH+])(OC)OC1CC(SC)CO1: O; 920
COP(=O)(OC)OC1CC([SH+]C)CO1: S; 835
COP(=O)(OC1CC(SC)CO1)[OH+]C: O; 830

### COc1cccc(C(=O)CS)c1

COc1cccc(C(=[OH+])CS)c1: O; 879
COc1cccc(C(=O)C[SH2+])c1: S; 812
C[OH+]c1cccc(C(=O)CS)c1: O; 775

### CS(=O)CC(=O)N=CC#N

CS(=[OH+])CC(=O)N=CC#N: O; 862
CS(=O)CC(=O)[NH+]=CC#N: N; 848
CS(=O)CC(=O)N=CC#[NH+]: N; 783

### C=CC=CC=CC(=O)O

C=CC=CC=CC(O)=[OH+]: O; 855

### CS(=O)C1C=CC(O)C=C1

CS(=[OH+])C1C=CC(O)C=C1: O; 916